**Reaction thermochemistry (computed, gas phase, 298.15 K, from a machine-learned potential, ±0.6 kcal/mol)**

reaction	type	heat of reaction (kcal/mol)	Gibbs energy of reaction (kcal/mol)
OCCCc1cccs1 + C (methane) ⇌ CCCc1cccs1 + CO (methanol)	exchange of groups with methane	6.1	4.1
[N-]=[N+]=CCCCBr + C (methane) ⇌ C=[N+]=[N-] (diazomethane) + CCCCBr	exchange of groups with methane	3.1	1.5
[N-]=[N+]=CCCCC1CC1 + C (methane) ⇌ CCC1CC1 (ethylcyclopropane) + CCC=[N+]=[N-]	exchange of groups with methane	3.4	0.6